# Acidities of NCCC=CCC=O (computed, gas phase, 298.15 K, from a machine-learned potential, ±0.5 kcal/mol)

| ion formed | atom | deprotonation enthalpy (kcal/mol) |
| --- | --- | --- |
| NCCC=C[CH-]C=O | C | 350.9 |
| [NH-]CCC=CCC=O | N | 386.6 |